**Bond dissociation enthalpy by substituent (calculated, gas phase, 298.15 K, ±0.5 kcal/mol)**

{"substituent": "methyl", "molecule": "Cc1cccc(Cc2ccccc2)c1", "product": "Cc1cc[c]c(Cc2ccccc2)c1 + [H]", "bond_dissociation_enthalpy_kcal_per_mol": 112.8}
{"substituent": "aminomethyl", "molecule": "NCc1cccc(Cc2ccccc2)c1", "product": "NCc1cc[c]c(Cc2ccccc2)c1 + [H]", "bond_dissociation_enthalpy_kcal_per_mol": 112.9}
{"substituent": "tert-butyl", "molecule": "CC(C)(C)c1cccc(Cc2ccccc2)c1", "product": "CC(C)(C)c1cc[c]c(Cc2ccccc2)c1 + [H]", "bond_dissociation_enthalpy_kcal_per_mol": 112.9}
{"substituent": "ethynyl", "molecule": "C#Cc1cccc(Cc2ccccc2)c1", "product": "C#Cc1cc[c]c(Cc2ccccc2)c1 + [H]", "bond_dissociation_enthalpy_kcal_per_mol": 112.9}
{"substituent": "isopropenyl", "molecule": "C=C(C)c1cccc(Cc2ccccc2)c1", "product": "C=C(C)c1cc[c]c(Cc2ccccc2)c1 + [H]", "bond_dissociation_enthalpy_kcal_per_mol": 112.9}
{"substituent": "methylthio", "molecule": "CSc1cccc(Cc2ccccc2)c1", "product": "CSc1cc[c]c(Cc2ccccc2)c1 + [H]", "bond_dissociation_enthalpy_kcal_per_mol": 113.3}
{"substituent": "methylsulfonyloxy", "molecule": "CS(=O)(=O)Oc1cccc(Cc2ccccc2)c1", "product": "CS(=O)(=O)Oc1cc[c]c(Cc2ccccc2)c1 + [H]", "bond_dissociation_enthalpy_kcal_per_mol": 113.4}
{"substituent": "fluoro", "molecule": "Fc1cccc(Cc2ccccc2)c1", "product": "Fc1cc[c]c(Cc2ccccc2)c1 + [H]", "bond_dissociation_enthalpy_kcal_per_mol": 113.5}

{"substituent": "phenyl", "molecule": "OCC1CCN(c2ccccc2)CC1", "product": "OCC1C[CH]N(c2ccccc2)CC1 + [H]", "bond_dissociation_enthalpy_kcal_per_mol": 88.9}
{"substituent": "ethyl", "molecule": "CCN1CCC(CO)CC1", "product": "CCN1[CH]CC(CO)CC1 + [H]", "bond_dissociation_enthalpy_kcal_per_mol": 92.0}
{"substituent": "aminomethyl", "molecule": "NCN1CCC(CO)CC1", "product": "NCN1[CH]CC(CO)CC1 + [H]", "bond_dissociation_enthalpy_kcal_per_mol": 92.1}
{"substituent": "methylthio", "molecule": "CSN1CCC(CO)CC1", "product": "CSN1[CH]CC(CO)CC1 + [H]", "bond_dissociation_enthalpy_kcal_per_mol": 92.7}
{"substituent": "methoxycarbonyl", "molecule": "COC(=O)N1CCC(CO)CC1", "product": "COC(=O)N1[CH]CC(CO)CC1 + [H]", "bond_dissociation_enthalpy_kcal_per_mol": 93.4}
{"substituent": "formyl", "molecule": "O=CN1CCC(CO)CC1", "product": "O=CN1[CH]CC(CO)CC1 + [H]", "bond_dissociation_enthalpy_kcal_per_mol": 93.6}
{"substituent": "cyano", "molecule": "N#CN1CCC(CO)CC1", "product": "N#CN1[CH]CC(CO)CC1 + [H]", "bond_dissociation_enthalpy_kcal_per_mol": 94.8}
{"substituent": "methoxy", "molecule": "CON1CCC(CO)CC1", "product": "CON1[CH]CC(CO)CC1 + [H]", "bond_dissociation_enthalpy_kcal_per_mol": 95.2}

{"substituent": "vinyl", "molecule": "C=CCNC(=O)OCC=O", "product": "[CH2]C=C + [NH]C(=O)OCC=O", "bond_dissociation_enthalpy_kcal_per_mol": 82.0}
{"substituent": "acetyl", "molecule": "CC(=O)CNC(=O)OCC=O", "product": "[CH2]C(C)=O + [NH]C(=O)OCC=O", "bond_dissociation_enthalpy_kcal_per_mol": 92.0}
{"substituent": "acetamido", "molecule": "CC(=O)NCNC(=O)OCC=O", "product": "[CH2]NC(C)=O + [NH]C(=O)OCC=O", "bond_dissociation_enthalpy_kcal_per_mol": 94.7}
{"substituent": "H", "molecule": "CNC(=O)OCC=O", "product": "[CH3] + [NH]C(=O)OCC=O", "bond_dissociation_enthalpy_kcal_per_mol": 95.6}
{"substituent": "ethyl", "molecule": "CCCNC(=O)OCC=O", "product": "[CH2]CC + [NH]C(=O)OCC=O", "bond_dissociation_enthalpy_kcal_per_mol": 97.4}
{"substituent": "nitro", "molecule": "O=CCOC(=O)NC[N+](=O)[O-]", "product": "[NH]C(=O)OCC=O + [CH2][N+](=O)[O-]", "bond_dissociation_enthalpy_kcal_per_mol": 97.6}
{"substituent": "hydroxymethyl", "molecule": "O=CCOC(=O)NCCO", "product": "[NH]C(=O)OCC=O + [CH2]CO", "bond_dissociation_enthalpy_kcal_per_mol": 98.6}
{"substituent": "methylsulfonyl", "molecule": "CS(=O)(=O)CNC(=O)OCC=O", "product": "[CH2]S(C)(=O)=O + [NH]C(=O)OCC=O", "bond_dissociation_enthalpy_kcal_per_mol": 101.3}